# Computed bond dissociation enthalpy by substituent (gas phase, 298.15 K, machine-learned potential, ±0.02 eV)

substituent	molecule	product	bond dissociation enthalpy (eV)
4-fluorophenyl	OCC(Cl)Cc1ccc(F)cc1	OCC(Cl)[CH]c1ccc(F)cc1 + [H]	3.855
propynyl	CC#CCC(Cl)CO	CC#C[CH]C(Cl)CO + [H]	3.855
hydroxy	OCC(Cl)CO	O[CH]C(Cl)CO + [H]	4.067
cyano	N#CCC(Cl)CO	N#C[CH]C(Cl)CO + [H]	4.076
H	CC(Cl)CO	[CH2]C(Cl)CO + [H]	4.405